**Conformers, computed (gas phase, atoms numbered as in the SMILES, hydrogens last, ±0.004 eV)**

**CN1C[C@H](N([C@H](c2cnn[nH]2)C(F)F)C(C)(C)C)OC1(S)S**

conformer: shape | energy above the lowest (eV)
1: C3-C4-N5-C6 -67°; C4-N5-C6-C7 -100°; N5-C6-C7-C8 -129°; N5-C6-C12-F13 -163°; C4-N5-C15-C16 -61°; hydrogen bond N11-H···O19 2.03 Å | 0.000
2: C3-C4-N5-C6 -64°; C4-N5-C6-C7 -102°; N5-C6-C7-C8 49°; N5-C6-C12-F13 -57°; C4-N5-C15-C16 178° | 0.117
3: C3-C4-N5-C6 -52°; C4-N5-C6-C7 79°; N5-C6-C7-C8 -157°; N5-C6-C12-F13 88°; C4-N5-C15-C16 55° | 0.169
4: C3-C4-N5-C6 -50°; C4-N5-C6-C7 74°; N5-C6-C7-C8 28°; N5-C6-C12-F13 -62°; C4-N5-C15-C16 50° | 0.172
5: C3-C4-N5-C6 131°; C4-N5-C6-C7 43°; N5-C6-C7-C8 27°; N5-C6-C12-F13 -170°; C4-N5-C15-C16 153° | 0.213

**CN1C[C@H](N([C@@H](c2cnn[nH]2)C(F)F)C(C)(C)C)OC1(S)S**

1: C3-C4-N5-C6 -25°; C4-N5-C6-C7 -44°; N5-C6-C7-C8 153°; N5-C6-C12-F13 -60°; C4-N5-C15-C16 50°; hydrogen bond N11-H···O19 2.02 Å | 0.000
2: C3-C4-N5-C6 -84°; C4-N5-C6-C7 -82°; N5-C6-C7-C8 -130°; N5-C6-C12-F13 59°; C4-N5-C15-C16 -176°; hydrogen bond N11-H···O19 1.93 Å | 0.025
3: C3-C4-N5-C6 -111°; C4-N5-C6-C7 -75°; N5-C6-C7-C8 -121°; N5-C6-C12-F13 38°; C4-N5-C15-C16 -172°; hydrogen bond N11-H···O19 2.04 Å | 0.043
4: C3-C4-N5-C6 -74°; C4-N5-C6-C7 -79°; N5-C6-C7-C8 -128°; N5-C6-C12-F13 -85°; C4-N5-C15-C16 -64°; hydrogen bond N11-H···O19 1.97 Å | 0.051
5: C3-C4-N5-C6 -75°; C4-N5-C6-C7 -78°; N5-C6-C7-C8 -129°; N5-C6-C12-F13 44°; C4-N5-C15-C16 -180°; hydrogen bond N11-H···O19 1.95 Å | 0.077

**CS(=O)(=O)[C@@H]1C=C[C@@H](c2ccc(F)cc2)C=C1**

1: C1-S2-C5-C6 63°; C7-C8-C9-C10 -118° | 0.000
2: C1-S2-C5-C6 -180°; C7-C8-C9-C10 -118° | 0.104

**O=[N+]([O-])CNS(=O)(=O)c1cccc(Br)c1**

1: O1-N2-C4-N5 -25°; N2-C4-N5-S6 -85°; C4-N5-S6-O7 -46°; N5-S6-C9-C10 -92° | 0.000
2: O1-N2-C4-N5 156°; N2-C4-N5-S6 -85°; C4-N5-S6-O7 -46°; N5-S6-C9-C10 86° | 0.003
3: O1-N2-C4-N5 -19°; N2-C4-N5-S6 -78°; C4-N5-S6-O7 148°; N5-S6-C9-C10 -83° | 0.098
4: O1-N2-C4-N5 23°; N2-C4-N5-S6 78°; C4-N5-S6-O7 -155°; N5-S6-C9-C10 -107° | 0.099

**FCC[C@H](Br)c1cccs1**

1: F1-C2-C3-C4 62°; C2-C3-C4-Br5 -175°; C3-C4-C6-C7 -127° | 0.000
2: F1-C2-C3-C4 -61°; C2-C3-C4-Br5 -65°; C3-C4-C6-C7 -132° | 0.002
3: F1-C2-C3-C4 -60°; C2-C3-C4-Br5 -65°; C3-C4-C6-C7 28° | 0.024
4: F1-C2-C3-C4 62°; C2-C3-C4-Br5 -174°; C3-C4-C6-C7 53° | 0.038
5: F1-C2-C3-C4 176°; C2-C3-C4-Br5 -174°; C3-C4-C6-C7 39° | 0.088

**CC(=S)CC(=O)O**

1: C1-C2-C4-C5 -68°; C2-C4-C5-O6 -1°; C4-C5-O7-H13 179° | 0.000
2: C1-C2-C4-C5 -56°; C2-C4-C5-O6 91°; C4-C5-O7-H13 178° | 0.035
3: C1-C2-C4-C5 86°; C2-C4-C5-O6 159°; C4-C5-O7-H13 -180° | 0.058
4: C1-C2-C4-C5 118°; C2-C4-C5-O6 -129°; C4-C5-O7-H13 -8° | 0.095
5: C1-C2-C4-C5 -70°; C2-C4-C5-O6 8°; C4-C5-O7-H13 2° | 0.216